Computed bond lengths and angles of C[S@](=O)C(=O)CCC(=O)C=O (isolated molecules, atoms numbered as in the SMILES, hydrogens last):

| bond | length (Å) |
| --- | --- |
| C1-S2 | 1.803 |
| S2=O3 | 1.482 |
| S2-C4 | 1.853 |
| C4=O5 | 1.200 |
| C4-C6 | 1.502 |
| C6-C7 | 1.514 |
| C7-C8 | 1.502 |
| C8=O9 | 1.211 |
| C8-C10 | 1.523 |
| C10=O11 | 1.204 |
| C1-H12 | 1.088 |
| C1-H13 | 1.087 |
| C1-H14 | 1.088 |
| C6-H15 | 1.090 |
| C6-H16 | 1.092 |
| C7-H17 | 1.091 |
| C7-H18 | 1.091 |
| C10-H19 | 1.101 |

| angle | value (degrees) |
| --- | --- |
| C1-S2-O3 | 107.9 |
| C1-S2-C4 | 92.2 |
| O3-S2-C4 | 107.6 |
| S2-C4-O5 | 119.2 |
| S2-C4-C6 | 114.4 |
| O5-C4-C6 | 126.4 |
| C4-C6-C7 | 111.1 |
| C6-C7-C8 | 111.3 |
| C7-C8-O9 | 124.3 |
| C7-C8-C10 | 117.5 |
| O9-C8-C10 | 118.1 |
| C8-C10-O11 | 122.4 |